Effects of one substituent (calculated, gas phase, 298.15 K, from a machine-learned potential, ±2 kJ/mol):

Bond dissociation enthalpy:

substituent: molecule; product; bond dissociation enthalpy (kJ/mol)
- amino: CSCNC(=O)C(N)N; CSC[NH] + NC(N)[C]=O; 418.3
- methoxycarbonyl: COC(=O)C(N)C(=O)NCSC; COC(=O)C(N)[C]=O + CSC[NH]; 418.8
- dimethylamino: CSCNC(=O)C(N)N(C)C; CSC[NH] + CN(C)C(N)[C]=O; 421.6
- bromo: CSCNC(=O)C(N)Br; CSC[NH] + NC(Br)[C]=O; 422.7
- acetoxy: CSCNC(=O)C(N)OC(C)=O; CSC[NH] + CC(=O)OC(N)[C]=O; 423.6

- carboxy: O=C1CCC(C(=O)O)CC1; O=C1[CH]CC(C(=O)O)CC1 + [H]; 382.1
- benzyl: O=C1CCC(Cc2ccccc2)CC1; O=C1[CH]CC(Cc2ccccc2)CC1 + [H]; 382.1
- methylsulfonyl: CS(=O)(=O)C1CCC(=O)CC1; CS(=O)(=O)C1C[CH]C(=O)CC1 + [H]; 382.8
- nitro: O=C1CCC([N+](=O)[O-])CC1; O=C1[CH]CC([N+](=O)[O-])CC1 + [H]; 383.1
- chloro: O=C1CCC(Cl)CC1; O=C1[CH]CC(Cl)CC1 + [H]; 386.3

Deprotonation enthalpy:

substituent: molecule; product; deprotonation enthalpy (kJ/mol)
- chloro: CC(C)c1c[nH]c(Cl)n1; CC(C)c1c[n-]c(Cl)n1; 1418.9
- hydroxymethyl: CC(C)c1c[nH]c(CO)n1; CC(C)c1c[n-]c(CO)n1; 1432.0
- acetyl: CC(=O)c1nc(C(C)C)c[nH]1; CC(=O)c1nc(C(C)C)c[n-]1; 1432.3
- aminomethyl: CC(C)c1c[nH]c(CN)n1; CC(C)c1c[n-]c(CN)n1; 1456.0
- isopropyl: CC(C)c1c[nH]c(C(C)C)n1; CC(C)c1c[n-]c(C(C)C)n1; 1459.4